## Conformers, computed (gas phase, atoms numbered as in the SMILES, hydrogens last, machine-learned potential, ±0.1 kcal/mol)

### C=CO[C@@H](/C=C\[S@@](C)=O)CC(=O)O

conformer,shape,relative energy (kcal/mol)
1,C1-C2-O3-C4 -1°; C2-O3-C4-C5 158°; O3-C4-C5-C6 -137°; C5-C6-S7-C8 -124°; O3-C4-C10-C11 -169°; hydrogen bond O13-H···O9 1.76 Å,0.00
2,C1-C2-O3-C4 0°; C2-O3-C4-C5 73°; O3-C4-C5-C6 -158°; C5-C6-S7-C8 -124°; O3-C4-C10-C11 -65°,0.03
3,C1-C2-O3-C4 -165°; C2-O3-C4-C5 75°; O3-C4-C5-C6 -137°; C5-C6-S7-C8 -123°; O3-C4-C10-C11 -172°; hydrogen bond O13-H···O9 1.78 Å,0.46
4,C1-C2-O3-C4 -2°; C2-O3-C4-C5 76°; O3-C4-C5-C6 -150°; C5-C6-S7-C8 -162°; O3-C4-C10-C11 67°,0.89

### C=CO[C@@H](/C=C\[S@](C)=O)CC(=O)O

conformer,shape,relative energy (kcal/mol)
1,C1-C2-O3-C4 0°; C2-O3-C4-C5 74°; O3-C4-C5-C6 -160°; C5-C6-S7-C8 113°; O3-C4-C10-C11 -64°,0.00
2,C1-C2-O3-C4 -2°; C2-O3-C4-C5 75°; O3-C4-C5-C6 -168°; C5-C6-S7-C8 123°; O3-C4-C10-C11 83°; hydrogen bond O13-H···O9 1.83 Å,0.16
3,C1-C2-O3-C4 -2°; C2-O3-C4-C5 160°; O3-C4-C5-C6 39°; C5-C6-S7-C8 -102°; O3-C4-C10-C11 172°,1.53
4,C1-C2-O3-C4 -158°; C2-O3-C4-C5 109°; O3-C4-C5-C6 -150°; C5-C6-S7-C8 97°; O3-C4-C10-C11 67°,1.79
5,C1-C2-O3-C4 -2°; C2-O3-C4-C5 156°; O3-C4-C5-C6 -153°; C5-C6-S7-C8 108°; O3-C4-C10-C11 -48°,2.00

### N#C[C@@H]1C[C@H](CO)C(=O)O1

conformer,shape,relative energy (kcal/mol)
1,C4-C5-C6-O7 178°; C5-C6-O7-H17 58°; hydrogen bond O7-H···O9 2.14 Å,0.00
2,C4-C5-C6-O7 -59°; C5-C6-O7-H17 -79°,0.02
3,C4-C5-C6-O7 63°; C5-C6-O7-H17 178°,1.43
4,C4-C5-C6-O7 64°; C5-C6-O7-H17 -176°,1.50

### C#Cc1cc(C(N)=O)cc(C(=O)OC)c1

conformer,shape,relative energy (kcal/mol)
1,C4-C5-C6-N7 163°; C5-C6-N7-H18 -174°; C9-C10-C11-O12 3°; C10-C11-O13-C14 180°,0.00
2,C4-C5-C6-N7 161°; C5-C6-N7-H18 -21°; C9-C10-C11-O12 -179°; C10-C11-O13-C14 -180°,0.42
3,C4-C5-C6-N7 21°; C5-C6-N7-H18 21°; C9-C10-C11-O12 -179°; C10-C11-O13-C14 -180°,0.48

### CC(=O)NN1CC[C@@H](C(N)=O)CC1=O

conformer,shape,relative energy (kcal/mol)
1,C1-C2-N4-N5 -164°; C2-N4-N5-C6 -93°; C7-C8-C9-N10 89°; C8-C9-N10-H24 -18°; hydrogen bond N10-H···O3 2.03 Å,0.00
2,C1-C2-N4-N5 162°; C2-N4-N5-C6 87°; C7-C8-C9-N10 -118°; C8-C9-N10-H24 -5°,1.77
3,C1-C2-N4-N5 -164°; C2-N4-N5-C6 -93°; C7-C8-C9-N10 44°; C8-C9-N10-H24 2°; hydrogen bond N10-H···O3 1.97 Å,2.39
4,C1-C2-N4-N5 165°; C2-N4-N5-C6 83°; C7-C8-C9-N10 122°; C8-C9-N10-H24 2°,2.42
5,C1-C2-N4-N5 -165°; C2-N4-N5-C6 -79°; C7-C8-C9-N10 -109°; C8-C9-N10-H24 -4°,2.73

### c1cnc(Cc2nc3cc4ccccc4cc3s2)nc1

conformer,shape,relative energy (kcal/mol)
1,N3-C4-C5-C6 76°; C4-C5-C6-N7 128°,0.00
2,N3-C4-C5-C6 -93°; C4-C5-C6-N7 -132°,0.14
3,N3-C4-C5-C6 125°; C4-C5-C6-N7 121°,0.57